Effects of one substituent, calculated (isolated molecules, 298.15 K, from a machine-learned potential, ±0.5 kcal/mol)

Bond dissociation enthalpy

substituent	molecule	product	bond dissociation enthalpy (kcal/mol)
acetamido	CC(=O)N[SiH2]CCN	CC(=O)N[SiH]CCN + [H]	93.0
hydroxy	NCC[SiH2]O	NCC[SiH]O + [H]	93.4
amino	NCC[SiH2]N	NCC[SiH]N + [H]	91.9
H	NCC[SiH3]	NCC[SiH2] + [H]	92.7
4-(trifluoromethyl)phenyl	NCC[SiH2]c1ccc(C(F)(F)F)cc1	NCC[SiH]c1ccc(C(F)(F)F)cc1 + [H]	92.4
cyano	N#C[SiH2]CCN	N#C[SiH]CCN + [H]	92.5

substituent	molecule	product	bond dissociation enthalpy (kcal/mol)
bromo	NCCSCBr	NCCS[CH]Br + [H]	92.6
chloro	NCCSCCl	NCCS[CH]Cl + [H]	92.0
mercapto	NCCSCS	NCCS[CH]S + [H]	90.4
acetoxy	CC(=O)OCSCCN	CC(=O)O[CH]SCCN + [H]	95.6
tert-butyl	CC(C)(C)CSCCN	CC(C)(C)[CH]SCCN + [H]	92.9
ethyl	CCCSCCN	CC[CH]SCCN + [H]	92.2
trifluoromethyl	NCCSCC(F)(F)F	NCCS[CH]C(F)(F)F + [H]	94.4
methylthio	CSCSCCN	CS[CH]SCCN + [H]	90.2
acetyl	CC(=O)CSCCN	CC(=O)[CH]SCCN + [H]	84.8
cyanomethyl	N#CCCSCCN	N#CC[CH]SCCN + [H]	93.3
methyl	CCSCCN	C[CH]SCCN + [H]	92.6
methoxycarbonyl	COC(=O)CSCCN	COC(=O)[CH]SCCN + [H]	85.4
isopropyl	CC(C)CSCCN	CC(C)[CH]SCCN + [H]	92.8
formyl	NCCSCC=O	NCCS[CH]C=O + [H]	82.0
carbamoyl	NCCSCC(N)=O	NCCS[CH]C(N)=O + [H]	88.8
H	CSCCN	[CH2]SCCN + [H]	93.8
methoxy	COCSCCN	CO[CH]SCCN + [H]	92.9
cyano	N#CCSCCN	N#C[CH]SCCN + [H]	84.8
benzyl	NCCSCCc1ccccc1	NCCS[CH]Cc1ccccc1 + [H]	92.5
nitro	NCCSC[N+](=O)[O-]	NCCS[CH][N+](=O)[O-] + [H]	89.3
acetamido	CC(=O)NCSCCN	CC(=O)N[CH]SCCN + [H]	89.6
methylsulfonyl	CS(=O)(=O)CSCCN	CS(=O)(=O)[CH]SCCN + [H]	93.6
fluoro	NCCSCF	NCCS[CH]F + [H]	96.3
aminomethyl	NCCSCCN	NC[CH]SCCN + [H]	93.5
vinyl	C=CCSCCN	C=C[CH]SCCN + [H]	83.1
amino	NCCSCN	N[CH]SCCN + [H]	88.7
phenyl	NCCSCc1ccccc1	NCCS[CH]c1ccccc1 + [H]	84.0
4-methoxyphenyl	COc1ccc(CSCCN)cc1	COc1ccc([CH]SCCN)cc1 + [H]	84.2
hydroxy	NCCSCO	NCCS[CH]O + [H]	89.9
ethynyl	C#CCSCCN	C#C[CH]SCCN + [H]	82.5
dimethylamino	CN(C)CSCCN	CN(C)[CH]SCCN + [H]	89.3
carboxy	NCCSCC(=O)O	NCCS[CH]C(=O)O + [H]	84.7
hydroxymethyl	NCCSCCO	NCCS[CH]CO + [H]	94.4
cyclopropyl	NCCSCC1CC1	NCCS[CH]C1CC1 + [H]	91.6

Proton affinity

substituent	molecule	product	proton affinity (kcal/mol)
carboxy	CCSSCC(=O)O	CCS[SH+]CC(=O)O	193.3
H	CCSSC	CCS[SH+]C	193.9
propynyl	CC#CCSSCC	CC#CC[SH+]SCC	196.5
silyl	CCSSC[SiH3]	CCS[SH+]C[SiH3]	196.0
formyl	CCSSCC=O	CCS[SH+]CC=O	192.5
4-(trifluoromethyl)phenyl	CCSSCc1ccc(C(F)(F)F)cc1	CCS[SH+]Cc1ccc(C(F)(F)F)cc1	193.0